Bond dissociation enthalpies (computed, isolated molecules, 298.15 K, ±2 kJ/mol):

CN(C)C1CC(CO)CO1

| bond | radicals formed | bond dissociation enthalpy (kJ/mol) |
| --- | --- | --- |
| C-N | C[N]C + OCC1C[CH]OC1 | 335.1 |
| C-N | [CH3] + C[N]C1CC(CO)CO1 | 336.2 |
| C-C | CN(C)C1C[CH]CO1 + [CH2]O | 358.2 |
| C-H | CN(C)[C]1CC(CO)CO1 + [H] | 388.5 |
| C-H | CN(C)C1CC(CO)[CH]O1 + [H] | 392.1 |
| C-H | CN(C)C1CC([CH]O)CO1 + [H] | 394.4 |
| C-H | [CH2]N(C)C1CC(CO)CO1 + [H] | 395.3 |
| C-O | [CH2]C1COC(N(C)C)C1 + [OH] | 395.7 |
| C-H | CN(C)C1[CH]C(CO)CO1 + [H] | 410.2 |
| C-H | CN(C)C1C[C](CO)CO1 + [H] | 411.3 |
| O-H | CN(C)C1CC(C[O])CO1 + [H] | 441.7 |

CN(C)C1CC(F)CO1

| bond | radicals formed | bond dissociation enthalpy (kJ/mol) |
| --- | --- | --- |
| C-N | C[N]C + FC1C[CH]OC1 | 334.9 |
| C-N | [CH3] + C[N]C1CC(F)CO1 | 335.6 |
| C-H | CN(C)C1CC(F)[CH]O1 + [H] | 385.4 |
| C-H | CN(C)[C]1CC(F)CO1 + [H] | 389.0 |
| C-H | [CH2]N(C)C1CC(F)CO1 + [H] | 394.6 |
| C-H | CN(C)C1[CH]C(F)CO1 + [H] | 415.3 |
| C-H | CN(C)C1C[C](F)CO1 + [H] | 422.0 |
| C-F | CN(C)C1C[CH]CO1 + [F] | 471.4 |

CN(C)C1CC(N)CO1

| bond | radicals formed | bond dissociation enthalpy (kJ/mol) |
| --- | --- | --- |
| C-N | C[N]C + NC1C[CH]OC1 | 331.2 |
| C-N | [CH3] + C[N]C1CC(N)CO1 | 332.9 |
| C-N | CN(C)C1C[CH]CO1 + [NH2] | 354.9 |
| C-H | CN(C)[C]1CC(N)CO1 + [H] | 384.2 |
| C-H | CN(C)C1C[C](N)CO1 + [H] | 386.3 |
| C-H | [CH2]N(C)C1CC(N)CO1 + [H] | 393.2 |
| C-H | CN(C)C1CC(N)[CH]O1 + [H] | 393.4 |
| C-H | CN(C)C1[CH]C(N)CO1 + [H] | 416.2 |
| N-H | CN(C)C1CC([NH])CO1 + [H] | 419.9 |

CN(C)C1CC(O)CO1

| bond | radicals formed | bond dissociation enthalpy (kJ/mol) |
| --- | --- | --- |
| C-N | [CH3] + C[N]C1CC(O)CO1 | 338.3 |
| C-N | C[N]C + OC1C[CH]OC1 | 340.7 |
| C-H | CN(C)[C]1CC(O)CO1 + [H] | 393.0 |
| C-H | [CH2]N(C)C1CC(O)CO1 + [H] | 394.9 |
| C-H | CN(C)C1CC(O)[CH]O1 + [H] | 397.2 |
| C-O | CN(C)C1C[CH]CO1 + [OH] | 403.9 |
| C-H | CN(C)C1C[C](O)CO1 + [H] | 412.1 |
| C-H | CN(C)C1[CH]C(O)CO1 + [H] | 422.8 |
| O-H | CN(C)C1CC([O])CO1 + [H] | 451.1 |